Isomers of C12H13NO2, calculated (isolated molecules, 298.15 K, machine-learned potential, ±0.2 kcal/mol)

isomer: ΔH relative to the lowest isomer listed (kcal/mol)
COC/C=C(\O)Cc1ccc(C#N)cc1: 0.0
COC/C=C(/O)Cc1ccc(C#N)cc1: 3.6